Computed electron affinities of radicals (gas phase, 298.15 K, machine-learned potential, ±0.4 kcal/mol)

{"radical": "[C]#CCC1C=N1", "anion": "[C-]#CCC1C=N1", "electron_affinity_kcal_per_mol": 70.2}
{"radical": "C=CCC(C)(C)[O]", "anion": "C=CCC(C)(C)[O-]", "electron_affinity_kcal_per_mol": 48.9}
{"radical": "CSCP([O])(=O)O", "anion": "CSCP(=O)([O-])O", "electron_affinity_kcal_per_mol": 93.9}
{"radical": "[NH]c1cc(Cl)ccn1", "anion": "[NH-]c1cc(Cl)ccn1", "electron_affinity_kcal_per_mol": 54.4}
{"radical": "[NH]c1ccn[nH]1", "anion": "[NH-]c1ccn[nH]1", "electron_affinity_kcal_per_mol": 36.5}
{"radical": "NC1=CC=N[N]1", "anion": "Nc1ccn[n-]1", "electron_affinity_kcal_per_mol": 51.0}
{"radical": "CC#C[CH]C(=O)CO", "anion": "CC#C[CH-]C(=O)CO", "electron_affinity_kcal_per_mol": 52.2}
{"radical": "CC#CCC(=O)[CH]O", "anion": "CC#CCC(=O)[CH-]O", "electron_affinity_kcal_per_mol": 34.8}
{"radical": "CC#CCC(=O)C[O]", "anion": "CC#CCC(=O)C[O-]", "electron_affinity_kcal_per_mol": 56.6}